## Reaction thermochemistry, calculated (isolated molecules, 298.15 K, machine-learned potential, ±0.8 kcal/mol)

reaction,reaction enthalpy (kcal/mol)
N#CC=CC=Nc1ccc(F)cc1 + hydrogen bromide (Br) -> N#CC(Br)CC=Nc1ccc(F)cc1,-8.3
CSc1ccncc1C(F)(F)F + chlorine (ClCl) -> FC(F)(F)c1cnccc1SCCl + hydrogen chloride (Cl),-27.7
CSc1ccncc1C(F)(F)F + nitric acid (O[N+](=O)[O-]) -> CSc1ccnc([N+](=O)[O-])c1C(F)(F)F + water (O),-20.2
ClC1NCCCCN1 + chlorine (ClCl) -> ClC1CCCNC(Cl)N1 + hydrogen chloride (Cl),-32.2
ClC1NCCCCN1 + water (O) -> OC1NCCCCN1 + hydrogen chloride (Cl),1.8